Distorted molecules: calculated positions (Å) and forces (eV/Å, ±0.009); atoms in the order of the SMILES, hydrogens last

**Cl[C@@H]1CC=CCC1**

Energy above the relaxed shape: 0.363 eV

atom x y z Fx Fy Fz
Cl1 -0.325 -1.415 2.590 -0.007 0.009 -0.010
C2 -0.475 -0.618 0.988 -0.011 -0.011 0.008
C3 0.207 -1.464 -0.069 0.061 -0.414 0.028
C4 0.308 -0.711 -1.367 0.248 -2.938 1.111
C5 0.128 0.560 -1.369 0.122 4.172 -5.026
C6 -0.157 1.490 -0.286 -0.212 0.006 1.378
C7 0.115 0.776 1.036 -0.087 0.236 0.408
H8 -1.546 -0.564 0.794 0.006 0.000 -0.001
H9 1.203 -1.741 0.285 0.006 -0.023 0.024
H10 -0.341 -2.396 -0.212 -0.005 -0.016 0.051
H11 0.532 -1.287 -2.255 -0.025 0.190 -0.047
H12 0.206 1.080 -2.438 -0.180 -1.046 2.222
H13 -1.200 1.820 -0.327 0.012 -0.030 -0.040
H14 0.447 2.397 -0.345 0.057 -0.094 -0.146
H15 1.192 0.689 1.199 -0.002 0.005 -0.004
H16 -0.302 1.335 1.873 0.018 -0.047 0.046

**COCC[C@@H](CC=O)c1ccc(C)cc1**

Energy above the relaxed shape: 0.821 eV

atom x y z Fx Fy Fz
C1 -4.132 0.256 -2.346 1.551 -1.638 -0.524
O2 -2.749 0.398 -1.977 -0.675 0.291 0.356
C3 -2.652 1.012 -0.690 -0.591 1.379 -0.592
C4 -1.192 1.051 -0.271 -1.035 1.322 0.315
C5 -0.620 -0.230 0.200 -0.296 -2.680 -0.729
C6 -0.705 -1.322 -0.904 1.188 -0.966 -1.090
C7 -2.060 -1.975 -1.067 2.100 0.928 -1.668
O8 -2.857 -2.035 -0.210 -2.372 -0.350 2.640
C9 0.779 -0.081 0.635 2.847 0.272 0.192
C10 1.167 -0.290 1.980 -1.404 -0.599 0.725
C11 2.445 -0.142 2.480 0.558 0.612 -2.427
C12 3.456 0.273 1.552 -0.106 -0.337 2.043
C13 4.832 0.462 2.065 1.869 -2.025 -1.937
C14 3.175 0.482 0.242 -3.750 -1.097 -0.373
C15 1.840 0.249 -0.250 -0.051 0.929 0.613
H16 -4.617 -0.428 -1.637 -0.115 0.252 -0.184
H17 -4.612 1.198 -2.404 -0.546 0.972 0.098
H18 -4.092 -0.205 -3.352 -0.285 0.231 0.580
H19 -3.084 2.095 -0.785 0.714 -1.723 0.320
H20 -3.259 0.447 0.035 0.096 0.193 -0.126
H21 -0.612 1.464 -1.090 0.158 0.020 -0.147
H22 -1.120 1.758 0.560 0.014 0.128 -0.105
H23 -1.204 -0.706 1.001 0.023 0.669 0.162
H24 0.007 -2.205 -0.700 -0.818 1.283 -0.091
H25 -0.408 -0.941 -1.919 -0.152 -0.204 0.936
H26 -2.292 -2.392 -2.044 0.180 -0.315 -0.612
H27 0.372 -0.637 2.667 0.444 0.312 -0.339
H28 2.721 -0.330 3.494 -0.107 -0.089 0.461
H29 4.929 1.123 2.847 -0.061 1.593 1.772
H30 5.286 -0.497 2.412 -0.514 0.461 -0.103
H31 5.536 0.781 1.266 -0.581 0.010 0.387
H32 3.873 0.768 -0.460 1.607 0.601 -1.108
H33 1.629 0.519 -1.299 0.106 -0.430 0.554